A relaxed molecule, calculated positions (bohr). Atoms in the order of the SMILES, hydrogens last

CS(=O)(=O)/C=C/C=C\c1ccc(C(F)(F)F)cc1

{"atoms": ["C", "S", "O", "O", "C", "C", "C", "C", "C", "C", "C", "C", "C", "F", "F", "F", "C", "C", "H", "H", "H", "H", "H", "H", "H", "H", "H", "H", "H"],
 "positions": [[-3.84, -7.816, -3.576], [-1.15, -7.088, -1.743], [0.424, -5.427, -3.195], [-0.163, -9.414, -0.77], [-2.378, -5.38, 0.815], [-1.855, -2.917, 1.055], [-2.708, -1.404, 3.172], [-2.007, 0.997, 3.649], [-0.152, 2.517, 2.252], [2.098, 1.505, 1.314], [3.8, 3.013, -0.003], [3.268, 5.553, -0.379], [5.063, 7.233, -1.789], [5.886, 9.137, -0.333], [3.951, 8.295, -3.801], [7.093, 5.992, -2.62], [1.054, 6.604, 0.582], [-0.627, 5.097, 1.903], [-5.158, -8.895, -2.432], [-3.161, -8.957, -5.145], [-4.681, -6.072, -4.259], [-3.423, -6.475, 2.19], [-0.754, -2.031, -0.427], [-4.066, -2.274, 4.432], [-2.927, 1.951, 5.212], [2.558, -0.453, 1.655], [5.534, 2.213, -0.721], [0.662, 8.589, 0.302], [-2.343, 5.913, 2.656]]}

Bonds of each atom but hydrogen, with their lengths:
C1: S2 3.336, H19 2.052, H20 2.055, H21 2.053
S2: C1 3.336, O3 2.710, O4 2.708, C5 3.312
O3: S2 2.710
O4: S2 2.708
C5: S2 3.312, C6 2.529, H22 2.045
C6: C5 2.529, C7 2.738, H23 2.048
C7: C6 2.738, C8 2.546, H24 2.047
C8: C7 2.546, C9 2.775, H25 2.049
C9: C8 2.775, C10 2.639, C18 2.646
C10: C9 2.639, C11 2.628, H26 2.040
C11: C10 2.628, C12 2.622, H27 2.040
C12: C11 2.622, C13 2.834, C17 2.632
C13: C12 2.834, F14 2.534, F15 2.532, F16 2.520
F14: C13 2.534
F15: C13 2.532
F16: C13 2.520
C17: C12 2.632, C18 2.616, H28 2.043
C18: C9 2.646, C17 2.616, H29 2.044

Double bonds: S2=O3, S2=O4, C5=C6, C7=C8
Aromatic bonds: C9:C10, C9:C18, C10:C11, C11:C12, C12:C17, C17:C18

C5=C6 E: S2 and C7 on opposite sides
C7=C8 Z: C6 and C9 on the same side